Computed acidities (gas phase, 298.15 K, machine-learned potential, ±0.6 kcal/mol):

COCOC(=O)OCc1ccc(N)cc1

ion formed: atom | deprotonation enthalpy (kcal/mol)
- COCOC(=O)OCc1ccc([NH-])cc1: N | 359.3

COc1ccc(COC(=O)OC[N+](=O)[O-])cc1

- COc1ccc(COC(=O)O[CH-][N+](=O)[O-])cc1: C | 349.6

CS(=O)(=O)COC(=O)OCC1CCC1

- [CH2-]S(=O)(=O)COC(=O)OCC1CCC1: C | 361.0
- CS(=O)(=O)[CH-]OC(=O)OCC1CCC1: C | 362.2

CS(=O)(=O)COC(=O)OCCN

- [CH2-]S(=O)(=O)COC(=O)OCCN: C | 355.9
- CS(=O)(=O)[CH-]OC(=O)OCCN: C | 360.0

CS(=O)(=O)COC(=O)OCc1cccs1

- [CH2-]S(=O)(=O)COC(=O)OCc1cccs1: C | 360.3
- CS(=O)(=O)[CH-]OC(=O)OCc1cccs1: C | 361.5

CS(=O)COC(=O)OCB(O)O

- CS(=O)COC(=O)OCB([O-])O: O | 341.5

CS(=O)COC(=O)OCCO

- CS(=O)[CH-]OC(=O)OCCO: C | 360.2
- [CH2-]S(=O)COC(=O)OCCO: C | 361.0
- CS(=O)COC(=O)OCC[O-]: O | 367.8